## Bonds broken and formed (computed, isolated molecules, 298.15 K, bond dissociation enthalpies in kJ/mol, ±2 kJ/mol)

CCC(Br)C(C)=O + S → CS + CC(=O)C(C)Br: ΔH 20.0 kJ/mol
  broken: C-C in CCC(Br)C(C)=O 368.8, S-H in S 380.5
  formed: C-S in CS 311.1, C-H in CC(=O)C(C)Br 418.2

CCC(Br)C(C)C + CCl → CCC + CC(C)C(Cl)Br: ΔH 9.6 kJ/mol
  broken: C-C in CCC(Br)C(C)C 370.4, C-Cl in CCl 349.7
  formed: C-C in CCC 372.4, C-Cl in CC(C)C(Cl)Br 338.1

CCC(Br)C(F)(F)F + CCl → CC + FC(F)(F)C(Br)CCl: ΔH 11.1 kJ/mol
  broken: C-C in CCC(Br)C(F)(F)F 373.2, C-Cl in CCl 349.7
  formed: C-C in CC 376.5, C-Cl in FC(F)(F)C(Br)CCl 335.3

CCC(Br)CC(C)=O + O → CO + CC(=O)CC(C)Br: ΔH 63.2 kJ/mol
  broken: C-C in CCC(Br)CC(C)=O 369.5, O-H in O 496.4
  formed: C-O in CO 384.1, C-H in CC(=O)CC(C)Br 418.6

CCC(Br)CCN(C)C + F → CCC(F)Br + CCN(C)C: ΔH 54.5 kJ/mol
  broken: C-C in CCC(Br)CCN(C)C 376.0, F-H in F 570.3
  formed: C-F in CCC(F)Br 468.8, C-H in CCN(C)C 423.0